**Enthalpies of isomers, computed (isolated molecules, 298.15 K, ±0.012 eV)**

C13H23FO2S2:

{"isomer": "CC(C)[C@H]1[C@H]2[C@H](CC[C@@H]2CS(C)(=O)=O)CS[C@@H]1F", "enthalpy_above_the_lowest_of_these_ev": 0.000}
{"isomer": "CC(C)[C@H]1[C@@H]2[C@H](CS(C)(=O)=O)CC[C@@H]2CS[C@H]1F", "enthalpy_above_the_lowest_of_these_ev": 0.009}
{"isomer": "CC(C)[C@H]1[C@H]2[C@@H](CC[C@H]2CS(C)(=O)=O)CS[C@@H]1F", "enthalpy_above_the_lowest_of_these_ev": 0.012}
{"isomer": "CC(C)[C@H]1[C@@H]2[C@H](CC[C@@H]2CS(C)(=O)=O)CS[C@H]1F", "enthalpy_above_the_lowest_of_these_ev": 0.134}

C7H11FO2:

{"isomer": "O=C(/C=C/CF)CCCO", "enthalpy_above_the_lowest_of_these_ev": 0.000}
{"isomer": "O=C(/C=C\\CF)CCCO", "enthalpy_above_the_lowest_of_these_ev": 0.028}

C15H24N2Si:

{"isomer": "C[Si](C)(C)[C@H]1CCC[C@@H](/N=N/c2ccccc2)C1", "enthalpy_above_the_lowest_of_these_ev": 0.000}
{"isomer": "C[Si](C)(C)[C@H]1CCC[C@H](/N=N/c2ccccc2)C1", "enthalpy_above_the_lowest_of_these_ev": 0.048}

C10H8N6O2:

{"isomer": "Cc1cnc2nncnc2c1O[C@H](C#N)/C=N/O", "enthalpy_above_the_lowest_of_these_ev": 0.000}
{"isomer": "Cc1cnc2nncnc2c1O[C@H](C#N)/C=N\\O", "enthalpy_above_the_lowest_of_these_ev": 0.006}